Computed electron affinities of radicals (gas phase, 298.15 K, from a machine-learned potential, ±2 kJ/mol):

| radical | anion | electron affinity (kJ/mol) |
| --- | --- | --- |
| CCOC(=O)[C](O)OC | CCOC(=O)[C-](O)OC | 97.2 |
| CCOC(=O)C([O])OC | CCOC(=O)C([O-])OC | 265.4 |